**Geometry, computed (isolated molecules, Å, at the energy minimum)**

**C#C[C@H]1CCN(C=C)[C@H](Br)S[C@@H]1C(=O)c1ccnnc1, C14H14BrN3OS**

34
C#C[C@H]1CCN(C=C)[C@H](Br)S[C@@H]1C(=O)c1ccnnc1 C14H14BrN3OS
H 2.758 2.348 4.974
N 0.206 -1.483 -2.092
H -1.156 -0.391 -4.240
H -1.321 -2.662 -1.332
C -1.212 -1.750 -1.919
C 0.935 1.089 2.447
C -2.202 0.869 0.693
C 2.278 2.243 4.012
H -1.629 0.343 -1.781
S 0.624 -2.083 0.490
N 1.956 3.209 1.950
C 0.670 -0.904 -3.269
H 2.111 -1.656 -1.384
C 0.062 -0.063 2.072
C -2.617 1.944 1.046
H 1.310 0.349 4.426
C -0.126 -0.419 0.603
C 1.123 -2.075 -1.238
C -1.626 -0.402 0.240
C 1.204 2.167 1.602
C 1.488 1.140 3.712
C -0.077 -0.396 -4.254
N 2.509 3.242 3.160
C -1.916 -0.572 -1.259
H 0.432 0.257 -0.042
H 1.750 -0.869 -3.332
H -2.090 -1.217 0.800
H -1.644 -1.943 -2.901
H 0.417 0.040 -5.107
H -2.995 -0.679 -1.376
O -0.468 -0.735 2.930
H -3.002 2.881 1.366
H 0.783 2.231 0.608
Br 1.467 -4.051 -1.605

Rotational constants (GHz): 0.397, 0.149, 0.134

**C#C[C@H]1CCN(C=C)[C@@H](Br)S[C@H]1C(=O)c1ccnnc1, C14H14BrN3OS**

34
C#C[C@H]1CCN(C=C)[C@@H](Br)S[C@H]1C(=O)c1ccnnc1 C14H14BrN3OS
H 1.186 2.209 -1.341
Br 3.902 -2.605 -0.321
C -4.264 0.765 2.748
C -2.220 0.044 1.802
H 1.496 0.175 -4.009
H 1.476 -2.941 -0.739
H 2.682 0.601 -2.312
H 1.306 -2.672 -2.846
N 1.761 -1.103 -1.570
H -2.476 0.364 3.906
C 0.349 1.048 0.245
C -2.939 0.389 2.931
H -0.619 1.558 0.229
C 1.886 2.302 2.028
C 2.153 0.288 -1.412
H 1.106 -1.408 -4.875
S 1.573 -1.368 1.110
C 1.468 -1.602 -2.833
C -0.786 -0.377 1.946
H -2.433 -0.161 -0.350
H 0.159 0.890 -1.896
C 1.968 -1.999 -0.530
H -4.887 1.056 3.581
H 2.853 0.359 -0.580
N -4.182 0.461 0.470
N -4.866 0.803 1.559
H -0.456 -0.934 -0.102
C 0.077 -0.418 0.698
H 2.499 2.792 2.744
C 0.930 1.162 -1.173
C 1.354 -0.893 -3.962
O -0.338 -0.623 3.042
C 1.191 1.737 1.223
C -2.906 0.099 0.587

Rotational constants (GHz): 0.468, 0.140, 0.130

**C#C[C@H]1CCN(C=C)[C@@H](Br)S[C@@H]1C(=O)c1ccnnc1, C14H14BrN3OS**

34
C#C[C@H]1CCN(C=C)[C@@H](Br)S[C@@H]1C(=O)c1ccnnc1 C14H14BrN3OS
H -1.780 -1.385 -2.611
H 0.352 3.356 -0.495
C -0.014 -1.270 -0.426
H 2.430 3.204 1.441
C -0.756 0.052 -0.418
N -1.725 -4.619 -2.417
O 1.036 -1.393 0.172
C 1.789 1.348 2.266
H 0.376 3.457 1.813
C 0.196 1.241 -0.673
H 3.726 2.106 2.168
H -1.190 2.676 1.903
C -1.498 -2.342 -2.196
C -0.374 0.316 2.321
H -1.298 2.773 -0.395
H 0.587 1.461 -4.377
H 0.222 -0.575 2.478
N 0.424 1.410 2.027
C -0.275 2.572 -0.074
C 0.475 1.402 -3.323
C -0.630 -2.448 -1.109
N -2.018 -3.391 -2.833
H 0.376 -3.889 0.125
S -1.709 0.061 1.140
H -0.702 -5.809 -1.115
H 1.162 0.987 -0.235
H 2.102 0.428 2.740
C -0.893 -4.780 -1.387
C 2.689 2.280 1.935
H -1.551 0.063 -1.161
C -0.194 2.597 1.471
C 0.371 1.349 -2.123
C -0.304 -3.727 -0.699
Br -1.402 0.487 4.067

Rotational constants (GHz): 0.368, 0.173, 0.138